Geometry (computed, isolated molecules, Å, at the energy minimum)

CCN1CC[C@H](Br)CC1=O, C7H12BrNO:

Rotational constants (GHz): 1.452, 0.634, 0.610

22
C7H12BrNO
C 1.141 -0.330 2.451
C 0.749 0.908 1.660
N 0.206 0.580 0.346
C -1.198 0.198 0.314
C -1.734 0.059 -1.097
C -0.796 -0.753 -1.962
Br -0.622 -2.574 -1.251
C 0.562 -0.091 -2.002
C 1.102 0.329 -0.648
O 2.303 0.489 -0.496
H 1.918 -0.875 1.921
H 0.289 -0.992 2.600
H 1.524 -0.047 3.431
H 1.616 1.544 1.506
H -0.013 1.483 2.188
H -1.338 -0.746 0.849
H -1.765 0.963 0.845
H -1.820 1.048 -1.558
H -2.727 -0.386 -1.065
H -1.196 -0.904 -2.960
H 1.315 -0.723 -2.465
H 0.482 0.818 -2.606

C=C=CBr, C3H3Br:

Rotational constants (GHz): 27.961, 2.013, 1.903

7
C3H3Br
C -1.220 0.333 0.550
C -0.026 0.094 0.074
C 1.162 -0.142 -0.399
Br 1.508 -1.616 -1.537
H -1.536 -0.092 1.493
H -1.917 0.961 0.012
H 2.029 0.463 -0.192

C=CC/C=C/N(C)Cc1ccccc1, C13H17N:

Rotational constants (GHz): 0.994, 0.461, 0.351

31
C13H17N
C -0.399 -2.892 1.417
C -1.204 -3.455 0.517
C -1.451 -2.940 -0.877
C -0.543 -1.825 -1.294
C -0.982 -0.570 -1.456
N -0.256 0.529 -1.899
C 1.153 0.313 -2.136
C -0.568 1.787 -1.229
C 0.069 1.924 0.135
C 1.161 2.769 0.322
C 1.789 2.860 1.560
C 1.331 2.099 2.628
C 0.240 1.252 2.453
C -0.386 1.166 1.215
H 0.155 -1.990 1.192
H -0.281 -3.323 2.401
H -1.745 -4.357 0.786
H -2.492 -2.614 -0.950
H -1.360 -3.781 -1.571
H 0.503 -2.064 -1.434
H -2.027 -0.344 -1.267
H 1.276 -0.483 -2.869
H 1.701 0.038 -1.226
H 1.587 1.227 -2.537
H -0.230 2.604 -1.868
H -1.654 1.855 -1.149
H 1.520 3.363 -0.510
H 2.633 3.524 1.689
H 1.817 2.167 3.591
H -0.124 0.660 3.281
H -1.231 0.502 1.087

N[C@H](O)[C@@H](O)COC(F)(F)F, C4H8F3NO3:

Rotational constants (GHz): 2.441, 0.486, 0.445

19
C4H8F3NO3
N -2.173 -0.680 0.923
C -0.958 -0.257 1.546
O -1.224 0.560 2.673
C -0.109 0.518 0.551
O 1.024 0.966 1.275
C 0.304 -0.342 -0.619
O 1.161 0.495 -1.422
C 1.623 -0.070 -2.544
F 2.331 -1.178 -2.305
F 2.406 0.801 -3.155
F 0.642 -0.415 -3.383
H -2.682 -1.296 1.541
H -2.764 0.127 0.759
H -0.403 -1.148 1.858
H -0.393 0.976 2.924
H -0.690 1.372 0.187
H 1.601 1.434 0.666
H -0.562 -0.654 -1.196
H 0.869 -1.209 -0.278

C[S@](=O)[C@H](Cl)C[C@@H]1CO1, C5H9ClO2S:

Rotational constants (GHz): 1.772, 0.749, 0.592

18
C5H9ClO2S
C -0.036 -2.069 -2.419
S -1.173 -1.343 -1.236
O -1.782 -0.170 -1.905
C 0.102 -0.648 -0.124
Cl 0.887 -1.999 0.730
C -0.554 0.323 0.835
C 0.469 1.039 1.668
C 0.387 2.480 1.887
O 1.311 1.936 0.940
H -0.651 -2.513 -3.198
H 0.579 -1.273 -2.834
H 0.567 -2.832 -1.933
H 0.855 -0.148 -0.732
H -1.260 -0.210 1.474
H -1.107 1.044 0.231
H 1.001 0.438 2.398
H -0.438 3.029 1.453
H 0.843 2.915 2.767

C[S@](=O)[C@@H](Cl)C[C@H]1CO1, C5H9ClO2S:

Rotational constants (GHz): 1.661, 0.777, 0.615

18
C5H9ClO2S
C -0.095 1.555 2.337
S -1.059 1.932 0.869
O -2.295 1.121 0.961
C -0.020 1.066 -0.369
Cl 1.540 1.911 -0.496
C 0.134 -0.416 -0.108
C 0.664 -1.124 -1.321
C 0.096 -2.394 -1.764
O -0.235 -1.171 -2.430
H 0.925 1.912 2.218
H -0.585 2.082 3.152
H -0.133 0.483 2.517
H -0.551 1.230 -1.306
H 0.801 -0.584 0.738
H -0.858 -0.801 0.140
H 1.687 -0.893 -1.600
H 0.698 -3.079 -2.345
H -0.714 -2.831 -1.193